**Reaction energies, calculated (isolated molecules, 298.15 K, ±3 kJ/mol)**

reaction: type | heat of reaction (kJ/mol) | Gibbs energy of reaction (kJ/mol)
NC(=O)c1cc2ncc3nn[nH]c3c2nn1 + O[N+](=O)[O-] (nitric acid) → NC(=O)c1cc2nc([N+](=O)[O-])c3nn[nH]c3c2nn1 + O (water): nitration of the aromatic ring with nitric acid | -88.4 | -83.7
NC(=O)c1cc2ncc3nn[nH]c3c2nn1 + O (water) → N (ammonia) + O=C(O)c1cc2ncc3nn[nH]c3c2nn1: hydrolysis of the C(=O)-N bond | 20.2 | 21.8
COc1cncc(SC)c1 + O[N+](=O)[O-] (nitric acid) → COc1cc(SC)cnc1[N+](=O)[O-] + O (water): nitration of the aromatic ring with nitric acid | -104.9 | -100.7
COc1cncc(SC)c1 + OO (hydrogen peroxide) → COc1cncc(S(C)=O)c1 + O (water): oxidation of the sulfur atom with hydrogen peroxide | -212.4 | -206.7